Electron affinities of radicals, calculated (isolated molecules, 298.15 K, machine-learned potential, ±2 kJ/mol):

radical                    anion                       electron affinity (kJ/mol)
[NH]C(=O)N1CC(C2CC2)CC1=O  [NH-]C(=O)N1CC(C2CC2)CC1=O  288
NC(=O)N1CC(C2CC2)[CH]C1=O  NC(=O)N1CC(C2CC2)[CH-]C1=O  216
[NH]C(=O)N1CC(C=O)CC1=O    [NH-]C(=O)N1CC(C=O)CC1=O    316
NC(=O)N1C[C](C=O)CC1=O     NC(=O)N1C[C-](C=O)CC1=O     220
NC(=O)N1CC(C=O)[CH]C1=O    NC(=O)N1CC(C=O)[CH-]C1=O    256
[NH]C(=O)N1CC(Cl)CC1=O     [NH-]C(=O)N1CC(Cl)CC1=O     313